Computed conformers (gas phase, atoms numbered as in the SMILES, hydrogens last, ±0.004 eV)

**CC(=O)N[C@H]1CO[C@H](N[C@H](C)c2ccccc2)[C@]1(Cl)C=O**

conformer,shape,energy above the lowest (eV)
1,C1-C2-N4-C5 174°; C2-N4-C5-C6 -177°; O7-C8-N9-C10 88°; C8-N9-C10-C11 -71°; N9-C10-C12-C13 -135°; hydrogen bond N9-H···O21 1.96 Å,0.000
2,C1-C2-N4-C5 178°; C2-N4-C5-C6 147°; O7-C8-N9-C10 -75°; C8-N9-C10-C11 -167°; N9-C10-C12-C13 37°,0.041
3,C1-C2-N4-C5 174°; C2-N4-C5-C6 68°; O7-C8-N9-C10 64°; C8-N9-C10-C11 180°; N9-C10-C12-C13 67°,0.058
4,C1-C2-N4-C5 169°; C2-N4-C5-C6 154°; O7-C8-N9-C10 125°; C8-N9-C10-C11 71°; N9-C10-C12-C13 -72°,0.105

**CC(=O)N[C@H]1CO[C@H](N[C@@H](C)c2ccccc2)[C@@]1(Cl)C=O**

conformer,shape,energy above the lowest (eV)
1,C1-C2-N4-C5 173°; C2-N4-C5-C6 169°; O7-C8-N9-C10 60°; C8-N9-C10-C11 72°; N9-C10-C12-C13 134°,0.000
2,C1-C2-N4-C5 174°; C2-N4-C5-C6 76°; O7-C8-N9-C10 64°; C8-N9-C10-C11 72°; N9-C10-C12-C13 134°; hydrogen bond N4-H···O21 2.02 Å,0.064
3,C1-C2-N4-C5 172°; C2-N4-C5-C6 175°; O7-C8-N9-C10 75°; C8-N9-C10-C11 172°; N9-C10-C12-C13 -54°,0.070
4,C1-C2-N4-C5 175°; C2-N4-C5-C6 75°; O7-C8-N9-C10 74°; C8-N9-C10-C11 -70°; N9-C10-C12-C13 -121°; hydrogen bond N4-H···O21 2.01 Å,0.092
5,C1-C2-N4-C5 175°; C2-N4-C5-C6 75°; O7-C8-N9-C10 80°; C8-N9-C10-C11 175°; N9-C10-C12-C13 -55°; hydrogen bond N4-H···O21 2.01 Å,0.118